**Conformers (calculated, gas phase, atoms numbered as in the SMILES, hydrogens last, ±0.004 eV)**

**CC(=O)N/C(=N\C#Cc1cc(F)n[nH]1)c1ccccc1**

conformer: shape | ΔE (eV)
1: C1-C2-N4-C5 172°; C2-N4-C5-N6 -143°; N4-C5-C15-C16 -153° | 0.000
2: C1-C2-N4-C5 -2°; C2-N4-C5-N6 -142°; N4-C5-C15-C16 35° | 0.027
3: C1-C2-N4-C5 -171°; C2-N4-C5-N6 145°; N4-C5-C15-C16 152° | 0.048
4: C1-C2-N4-C5 15°; C2-N4-C5-N6 43°; N4-C5-C15-C16 -157° | 0.070

**CC(=O)N/C(=N/C1(C)CC1)c1cc(B(O)O)ccn1**

1: C1-C2-N4-C5 168°; C2-N4-C5-N6 -151°; C5-N6-C7-C8 -99°; N4-C5-C11-C12 50°; C12-C13-B14-O15 167° | 0.000
2: C1-C2-N4-C5 -9°; C2-N4-C5-N6 -141°; C5-N6-C7-C8 -98°; N4-C5-C11-C12 53°; C12-C13-B14-O15 -7° | 0.058
3: C1-C2-N4-C5 178°; C2-N4-C5-N6 -154°; C5-N6-C7-C8 -106°; N4-C5-C11-C12 -122°; C12-C13-B14-O15 178° | 0.079
4: C1-C2-N4-C5 -177°; C2-N4-C5-N6 152°; C5-N6-C7-C8 -62°; N4-C5-C11-C12 -55°; C12-C13-B14-O15 0° | 0.143
5: C1-C2-N4-C5 7°; C2-N4-C5-N6 144°; C5-N6-C7-C8 -63°; N4-C5-C11-C12 -57°; C12-C13-B14-O15 -179° | 0.169

**CC(=O)N/C(=N\[C@H]1CCOC1)c1nc([N+](=O)[O-])nc2snnc12**

1: C1-C2-N4-C5 176°; C2-N4-C5-N6 160°; C5-N6-C7-C8 -62°; N4-C5-C12-N13 -64°; N13-C14-N15-O16 -43°; hydrogen bond N4-H···O10 1.83 Å | 0.000
2: C1-C2-N4-C5 179°; C2-N4-C5-N6 161°; C5-N6-C7-C8 -63°; N4-C5-C12-N13 -67°; N13-C14-N15-O16 -134°; hydrogen bond N4-H···O10 1.83 Å | 0.006
3: C1-C2-N4-C5 -179°; C2-N4-C5-N6 175°; C5-N6-C7-C8 -65°; N4-C5-C12-N13 107°; N13-C14-N15-O16 -44°; hydrogen bond N4-H···O10 1.82 Å | 0.024
4: C1-C2-N4-C5 176°; C2-N4-C5-N6 155°; C5-N6-C7-C8 175°; N4-C5-C12-N13 -55°; N13-C14-N15-O16 -42° | 0.147
5: C1-C2-N4-C5 -172°; C2-N4-C5-N6 -159°; C5-N6-C7-C8 163°; N4-C5-C12-N13 -133°; N13-C14-N15-O16 -58° | 0.154

**CC(=O)N/C(=N\O)c1scnc1/N=C/c1ccccc1**

1: C1-C2-N4-C5 -171°; C2-N4-C5-N6 -39°; C5-N6-O7-H25 32°; N4-C5-C8-S9 -173°; N11-C12-N13-C14 4°; hydrogen bond N4-H···N13 1.90 Å; hydrogen bond O7-H···O3 1.65 Å | 0.000
2: C1-C2-N4-C5 171°; C2-N4-C5-N6 39°; C5-N6-O7-H25 -32°; N4-C5-C8-S9 174°; N11-C12-N13-C14 -2°; hydrogen bond N4-H···N13 1.91 Å; hydrogen bond O7-H···O3 1.65 Å | 0.003
3: C1-C2-N4-C5 10°; C2-N4-C5-N6 -59°; C5-N6-O7-H25 -174°; N4-C5-C8-S9 -180°; N11-C12-N13-C14 3°; hydrogen bond N4-H···N13 1.98 Å | 0.106
4: C1-C2-N4-C5 -171°; C2-N4-C5-N6 -152°; C5-N6-O7-H25 -178°; N4-C5-C8-S9 -145°; N11-C12-N13-C14 16° | 0.106
5: C1-C2-N4-C5 17°; C2-N4-C5-N6 -154°; C5-N6-O7-H25 -176°; N4-C5-C8-S9 -152°; N11-C12-N13-C14 -11° | 0.120

**CC(=O)N/C(=N\O)c1scnc1/N=C\c1ccccc1**

1: C1-C2-N4-C5 172°; C2-N4-C5-N6 41°; C5-N6-O7-H25 -34°; N4-C5-C8-S9 -172°; N11-C12-N13-C14 -45°; hydrogen bond N4-H···N13 1.96 Å; hydrogen bond O7-H···O3 1.65 Å | 0.000
2: C1-C2-N4-C5 -171°; C2-N4-C5-N6 -40°; C5-N6-O7-H25 33°; N4-C5-C8-S9 -162°; N11-C12-N13-C14 -41°; hydrogen bond N4-H···N13 1.93 Å; hydrogen bond O7-H···O3 1.64 Å | 0.012
3: C1-C2-N4-C5 -177°; C2-N4-C5-N6 -145°; C5-N6-O7-H25 -177°; N4-C5-C8-S9 -154°; N11-C12-N13-C14 47° | 0.013
4: C1-C2-N4-C5 -1°; C2-N4-C5-N6 146°; C5-N6-O7-H25 177°; N4-C5-C8-S9 148°; N11-C12-N13-C14 62° | 0.082

**CC(=O)N/C(=N/O)n1nc(/N=C/N2CSc3nnoc3C2)nc1C**

1: C1-C2-N4-C5 7°; C2-N4-C5-N6 -13°; C5-N6-O7-H29 -173°; N4-C5-N8-N9 -45°; N9-C10-N11-C12 -174° | 0.000
2: C1-C2-N4-C5 5°; C2-N4-C5-N6 139°; C5-N6-O7-H29 -174°; N4-C5-N8-N9 -46°; N9-C10-N11-C12 -174° | 0.015
3: C1-C2-N4-C5 -178°; C2-N4-C5-N6 28°; C5-N6-O7-H29 -177°; N4-C5-N8-N9 -42°; N9-C10-N11-C12 -176° | 0.064
4: C1-C2-N4-C5 -175°; C2-N4-C5-N6 7°; C5-N6-O7-H29 -176°; N4-C5-N8-N9 -42°; N9-C10-N11-C12 -174° | 0.065